Conformers, computed (isolated molecules, atoms numbered as in the SMILES, hydrogens last, machine-learned potential, ±0.004 eV):

COc1cnc(C2CC2)cn1:

| conformer | shape | energy above the lowest (eV) |
| --- | --- | --- |
| 1 | C1-O2-C3-C4 180°; N5-C6-C7-C8 35° | 0.000 |
| 2 | C1-O2-C3-C4 179°; N5-C6-C7-C8 -145° | 0.092 |
| 3 | C1-O2-C3-C4 -180°; N5-C6-C7-C8 115° | 0.139 |
| 4 | C1-O2-C3-C4 1°; N5-C6-C7-C8 34° | 0.171 |
| 5 | C1-O2-C3-C4 0°; N5-C6-C7-C8 -145° | 0.252 |

C=C[C@@H](CC)C[C@@H](C=C)c1ccco1:

| conformer | shape | energy above the lowest (eV) |
| --- | --- | --- |
| 1 | C1-C2-C3-C4 118°; C2-C3-C4-C5 -63°; C2-C3-C6-C7 64°; C3-C6-C7-C8 65°; C6-C7-C8-C9 -117° | 0.000 |
| 2 | C1-C2-C3-C4 122°; C2-C3-C4-C5 -60°; C2-C3-C6-C7 178°; C3-C6-C7-C8 174°; C6-C7-C8-C9 118° | 0.056 |
| 3 | C1-C2-C3-C4 120°; C2-C3-C4-C5 -65°; C2-C3-C6-C7 174°; C3-C6-C7-C8 -175°; C6-C7-C8-C9 -114° | 0.062 |
| 4 | C1-C2-C3-C4 -110°; C2-C3-C4-C5 -167°; C2-C3-C6-C7 68°; C3-C6-C7-C8 64°; C6-C7-C8-C9 -116° | 0.078 |
| 5 | C1-C2-C3-C4 -23°; C2-C3-C4-C5 -66°; C2-C3-C6-C7 56°; C3-C6-C7-C8 59°; C6-C7-C8-C9 -120° | 0.090 |

C1CC[C@@H]2[C@@H](C1)CCN[C@@H]1CCNC[C@@H]21:

| conformer | shape | energy above the lowest (eV) |
| --- | --- | --- |
| 1 | C15 on C4 equatorial; C7 on C5 equatorial; N9 on C10 equatorial; C4 on C15 equatorial | 0.000 |
| 2 | differs in other angles | 0.146 |
| 3 | differs in other angles | 0.220 |

C1CC[C@@H]2[C@@H](C1)CCN[C@H]1CCNC[C@@H]21:

| conformer | shape | energy above the lowest (eV) |
| --- | --- | --- |
| 1 | differs in other angles | 0.000 |
| 2 | differs in other angles | 0.191 |
| 3 | differs in other angles | 0.215 |
| 4 | differs in other angles | 0.276 |
| 5 | differs in other angles | 0.308 |

CC(C)[C@@H]1CCC[C@@H]2CCCC[C@H]21:

| conformer | shape | energy above the lowest (eV) |
| --- | --- | --- |
| 1 | C1-C2-C4-C5 -59°; C2 on C4 equatorial; C9 on C8 equatorial; C12 on C13 equatorial; C7 on C8 equatorial; C4 on C13 equatorial | 0.000 |
| 2 | C1-C2-C4-C5 82°; C2 on C4 equatorial; C9 on C8 equatorial; C12 on C13 equatorial; C7 on C8 equatorial; C4 on C13 equatorial | 0.093 |
| 3 | C1-C2-C4-C5 -140°; C2 on C4 equatorial; C9 on C8 equatorial; C12 on C13 equatorial; C7 on C8 equatorial; C4 on C13 equatorial | 0.130 |
| 4 | C1-C2-C4-C5 169°; C2 on C4 equatorial; C9 on C8 equatorial; C12 on C13 equatorial; C7 on C8 equatorial; C4 on C13 equatorial | 0.252 |
| 5 | C1-C2-C4-C5 68° | 0.280 |

CC(C)[C@@H]1CCC[C@H]2CCCC[C@@H]21:

| conformer | shape | energy above the lowest (eV) |
| --- | --- | --- |
| 1 | C1-C2-C4-C5 64° | 0.000 |
| 2 | C1-C2-C4-C5 -79° | 0.022 |
| 3 | C1-C2-C4-C5 57° | 0.084 |
| 4 | C1-C2-C4-C5 -31° | 0.136 |
| 5 | C1-C2-C4-C5 -172° | 0.165 |